Tautomeric equilibria, computed (isolated molecules, 298.15 K, machine-learned potential, ±3 kJ/mol)

tautomer A: tautomer B | ΔH (A to B) (kJ/mol) | ΔG (A to B) (kJ/mol)
CCC(=O)Nc1cccc(CN)c1: CCC(O)=Nc1cccc(CN)c1 | 48 | 49
CCC(=O)Nc1cccc(CN)c1: CC=C(O)Nc1cccc(CN)c1 | 99 | 100
CCC(=O)Nc1cccc(Cc2ccccc2)c1: CC=C(O)Nc1cccc(Cc2ccccc2)c1 | 98 | 99
CCC(=O)Nc1cccc(Cc2ccccc2)c1: CCC(O)=Nc1cccc(Cc2ccccc2)c1 | 45 | 47